## Proton affinities of O=C(CCCO)OCC(F)F (computed, isolated molecules, 298.15 K, machine-learned potential, ±0.5 kcal/mol)

ion formed	atom	proton affinity (kcal/mol)
OCCCC(=[OH+])OCC(F)F	O	211.2